## Enthalpies of homolysis (calculated, gas phase, 298.15 K, some bonds left out, machine-learned potential, ±2 kJ/mol)

### COCCC(=O)N=COC(C)=O

bond	radicals formed	enthalpy of homolysis (kJ/mol)
C-O	methyl radical, [CH3] + CC(=O)OC=NC(=O)CC[O]	355
C-O	methoxy radical, C[O] + [CH2]CC(=O)N=COC(C)=O	361
C-C	[CH2]OC + [CH2]C(=O)N=COC(C)=O	345
C-C	[CH2]COC + CC(=O)OC=N[C]=O	329
C-N	COCC[C]=O + CC(=O)OC=[N]	351
C-O	[CH]=NC(=O)CCOC + CC([O])=O	397
C-O	COCCC(=O)N=C[O] + acetyl radical, C[C]=O	357
C-C	COCCC(=O)N=CO[C]=O + methyl radical, [CH3]	400
C-H	[CH2]OCCC(=O)N=COC(C)=O + hydrogen atom, [H]	404
C-H	CO[CH]CC(=O)N=COC(C)=O + hydrogen atom, [H]	400
C-H	COC[CH]C(=O)N=COC(C)=O + hydrogen atom, [H]	394
C-H	COCCC(=O)N=[C]OC(C)=O + hydrogen atom, [H]	437
C-H	[CH2]C(=O)OC=NC(=O)CCOC + hydrogen atom, [H]	412

### CP(C)C=NC(=O)CC1CC1

bond	radicals formed	enthalpy of homolysis (kJ/mol)
C-P	methyl radical, [CH3] + C[P]C=NC(=O)CC1CC1	301
C-P	C[P]C + [CH]=NC(=O)CC1CC1	307
C-N	CP(C)C=[N] + O=[C]CC1CC1	304
C-C	CP(C)C=N[C]=O + [CH2]C1CC1	278
C-C	[CH2]C(=O)N=CP(C)C + [CH]1CC1	390
C-H	[CH2]P(C)C=NC(=O)CC1CC1 + hydrogen atom, [H]	412
C-H	CP(C)[C]=NC(=O)CC1CC1 + hydrogen atom, [H]	388
C-H	CP(C)C=NC(=O)[CH]C1CC1 + hydrogen atom, [H]	368
C-H	CP(C)C=NC(=O)C[C]1CC1 + hydrogen atom, [H]	448
C-H	CP(C)C=NC(=O)CC1[CH]C1 + hydrogen atom, [H]	455

### CP(C)CC(=O)N=CS(C)(=O)=O

bond	radicals formed	enthalpy of homolysis (kJ/mol)
C-P	methyl radical, [CH3] + C[P]CC(=O)N=CS(C)(=O)=O	313
C-P	C[P]C + [CH2]C(=O)N=CS(C)(=O)=O	293
C-C	[CH2]P(C)C + CS(=O)(=O)C=N[C]=O	267
C-N	CP(C)C[C]=O + CS(=O)(=O)C=[N]	314
C-S	[CH]=NC(=O)CP(C)C + C[S](=O)=O	275
C-S	CP(C)CC(=O)N=C[S](=O)=O + methyl radical, [CH3]	298
C-H	[CH2]P(C)CC(=O)N=CS(C)(=O)=O + hydrogen atom, [H]	410
C-H	CP(C)[CH]C(=O)N=CS(C)(=O)=O + hydrogen atom, [H]	371
C-H	CP(C)CC(=O)N=[C]S(C)(=O)=O + hydrogen atom, [H]	410
C-H	[CH2]S(=O)(=O)C=NC(=O)CP(C)C + hydrogen atom, [H]	435

### CP(C)CC(=O)N=CS(C)=O

bond	radicals formed	enthalpy of homolysis (kJ/mol)
C-P	methyl radical, [CH3] + C[P]CC(=O)N=CS(C)=O	316
C-P	C[P]C + [CH2]C(=O)N=CS(C)=O	295
C-C	[CH2]P(C)C + CS(=O)C=N[C]=O	268
C-S	[CH]=NC(=O)CP(C)C + C[S]=O	216
C-S	CP(C)CC(=O)N=C[S]=O + methyl radical, [CH3]	220
C-H	[CH2]P(C)CC(=O)N=CS(C)=O + hydrogen atom, [H]	411
C-H	CP(C)[CH]C(=O)N=CS(C)=O + hydrogen atom, [H]	378
C-H	CP(C)CC(=O)N=[C]S(C)=O + hydrogen atom, [H]	398
C-H	[CH2]S(=O)C=NC(=O)CP(C)C + hydrogen atom, [H]	423